## Proton affinities, computed (isolated molecules, 298.15 K, from a machine-learned potential, ±1.9 kJ/mol)

### C=C(CC(=O)O)C1CO1

ion formed	atom	proton affinity (kJ/mol)
C=C(CC(=O)O)C1C[OH+]1	O	881.8
C=C(CC(O)=[OH+])C1CO1	O	876.8

### C=C(CN)C1CO1

ion formed	atom	proton affinity (kJ/mol)
C=C(C[NH3+])C1CO1	N	948.7

### C=C(CO)C1CO1

ion formed	atom	proton affinity (kJ/mol)
C=C(CO)C1C[OH+]1	O	856.9

### C=C(Cc1ccccc1)C1CO1

ion formed	atom	proton affinity (kJ/mol)
C=C(Cc1ccccc1)C1C[OH+]1	O	855.3